Computed bonds broken and formed (isolated molecules, 298.15 K, bond dissociation enthalpies in kcal/mol, from a machine-learned potential, ±0.6 kcal/mol)

OC1CCC(C(F)(F)F)CC1 + O -> OC1(O)CCC(C(F)(F)F)CC1 + [H][H]; broken C-H in OC1CCC(C(F)(F)F)CC1 94.3, O-H in O 118.6; formed C-O in OC1(O)CCC(C(F)(F)F)CC1 101.0, H-H in [H][H] 104.1; ΔH 212.9 - 205.1 = 7.8 kcal/mol

OC1CCC(Cc2ccccc2)CC1 + OO -> O + OC1(O)CCC(Cc2ccccc2)CC1; broken H-C in OC1CCC(Cc2ccccc2)CC1 94.2, O-O in OO 50.1; formed H-O in O 118.6, C-O in OC1(O)CCC(Cc2ccccc2)CC1 101.1; ΔH 144.3 - 219.7 = -75.4 kcal/mol